Tautomers (calculated, gas phase, 298.15 K, ±0.4 kcal/mol)

tautomer A	tautomer B	ΔH (A to B) (kcal/mol)	ΔG (A to B) (kcal/mol)
C=Cc1nc(Br)c[nH]1	CC=C1N=CC(Br)=N1	8.0	8.1
C=Cc1nc(Br)c[nH]1	C=Cc1ncc(Br)[nH]1	1.2	1.2